A relaxed molecule: computed positions (Å); atoms in the order of the SMILES, hydrogens last

Positions:
C1 1.924 -1.522 0.956
O2 0.738 -0.787 1.149
C3 -0.123 -0.899 0.043
C4 -1.334 -0.039 0.283
O5 -1.010 1.360 0.289
C6 -0.891 1.906 -0.911
O7 -1.035 1.354 -1.972
O8 -0.583 3.199 -0.760
H9 2.535 -1.388 1.843
H10 1.712 -2.587 0.821
H11 2.473 -1.161 0.082
H12 0.382 -0.593 -0.879
H13 -0.455 -1.937 -0.084
H14 -1.738 -0.231 1.272
H15 -2.086 -0.231 -0.480
H16 -0.507 3.555 -1.651

Bonds of each atom but hydrogen, with their lengths:
C1: O2 1.409, H9 1.085, H10 1.094, H11 1.093
O2: C1 1.409, C3 1.406
C3: O2 1.406, C4 1.505, H12 1.095, H13 1.097
C4: C3 1.505, O5 1.436, H14 1.085, H15 1.088
O5: C4 1.436, C6 1.324
C6: O5 1.324, O7 1.205, O8 1.338
O7: C6 1.205
O8: C6 1.338, H16 0.962

Double bond: C6=O7

SMILES: COCCOC(=O)O